# Conformers (calculated, gas phase, atoms numbered as in the SMILES, hydrogens last, machine-learned potential, ±0.004 eV)

## CC(=O)c1cccc2ccc(N(C)C)cc12

conformer: shape, ΔE (eV)
1: C1-C2-C4-C5 7°; C10-C11-N12-C13 169°, 0.000
2: C1-C2-C4-C5 -12°; C10-C11-N12-C13 -176°, 0.002
3: C1-C2-C4-C5 -12°; C10-C11-N12-C13 -46°, 0.003
4: C1-C2-C4-C5 -137°; C10-C11-N12-C13 -51°, 0.097
5: C1-C2-C4-C5 135°; C10-C11-N12-C13 -169°, 0.107

## CC(=O)c1cccc2ccc(N)cc12

1: C1-C2-C4-C5 -18°; C10-C11-N12-H23 -30°, 0.000
2: C1-C2-C4-C5 -136°; C10-C11-N12-H23 160°, 0.110

## CC(=O)c1cccc2ccc(O)cc12

1: C1-C2-C4-C5 10°; C10-C11-O12-H23 179°, 0.000
2: C1-C2-C4-C5 -18°; C10-C11-O12-H23 0°, 0.080
3: C1-C2-C4-C5 -136°; C10-C11-O12-H23 -179°, 0.133

## CC(=O)c1cccc2ccc([N+](=O)[O-])cc12

1: C1-C2-C4-C5 -22°; C10-C11-N12-O13 180°, 0.000
2: C1-C2-C4-C5 -139°; C10-C11-N12-O13 180°, 0.066

## CC(C)(C)c1ccc2cccc(Br)c2c1

1: C1-C2-C5-C6 180°, 0.000
2: C1-C2-C5-C6 0°, 0.036

## CC(C)(C)c1ccc2cccc(C#N)c2c1

1: C1-C2-C5-C6 180°, 0.000
2: C1-C2-C5-C6 0°, 0.036